## Computed reaction enthalpies from bond strengths (gas phase, 298.15 K, bond dissociation enthalpies in kcal/mol, ±0.6 kcal/mol)

CC(C)CC=Cc1cccc(O)c1 + [H][H] → CC(C)CC=Cc1ccccc1 + O: ΔH -15.6 kcal/mol
  broken: C-O in CC(C)CC=Cc1cccc(O)c1 111.3, H-H in [H][H] 104.1
  formed: C-H in CC(C)CC=Cc1ccccc1 112.4, O-H in O 118.6

CC(C)c1cccc(C=CCC(C)(C)C)c1 + S → CC(C)(C)CS + C=Cc1cccc(C(C)C)c1: ΔH 6.1 kcal/mol
  broken: C-C in CC(C)c1cccc(C=CCC(C)(C)C)c1 101.6, S-H in S 90.9
  formed: C-S in CC(C)(C)CS 75.5, C-H in C=Cc1cccc(C(C)C)c1 110.9